Molecules relaxed and distorted, computed positions (Å). Atoms in the order of the SMILES, hydrogens last

OB(O)/C=C/C=C/CF:

Relaxed:
17
positions
O -0.086 3.167 0.796
B 0.879 2.700 -0.055
O 1.827 3.491 -0.643
C 0.900 1.184 -0.382
C -0.018 0.326 0.101
C -0.037 -1.094 -0.191
C -0.975 -1.933 0.272
C -1.011 -3.378 -0.069
F -0.980 -4.145 1.093
H -0.063 4.108 0.966
H 1.780 4.422 -0.420
H 1.676 0.791 -1.032
H -0.804 0.702 0.748
H 0.755 -1.480 -0.825
H -1.765 -1.561 0.913
H -1.929 -3.643 -0.594
H -0.154 -3.659 -0.679

0.407 eV higher:
17
positions
O -0.105 3.192 0.811
B 0.875 2.646 -0.065
O 1.854 3.485 -0.636
C 0.896 1.187 -0.375
C -0.010 0.309 0.106
C -0.032 -1.074 -0.183
C -0.976 -1.915 0.238
C -1.036 -3.432 -0.070
F -0.978 -4.174 1.118
H -0.080 4.086 0.951
H 1.765 4.398 -0.412
H 1.644 0.797 -1.034
H -0.806 0.709 0.722
H 0.761 -1.502 -0.792
H -1.774 -1.551 0.874
H -1.915 -3.657 -0.600
H -0.176 -3.621 -0.709

C[S@](=O)[C@@H](O)C(=O)COc1ccccc1:

6.375 eV higher:
27
positions
C 0.186 -0.837 2.667
S 0.033 -2.437 1.979
O 0.955 -2.562 0.892
C -1.595 -2.071 1.117
O -2.412 -1.852 2.202
C -1.483 -1.009 0.249
O -2.116 0.151 0.583
C -0.993 -1.234 -1.050
O -0.774 -0.010 -1.911
C 0.030 0.784 -1.674
C 0.004 2.057 -2.245
C 0.974 3.044 -2.033
C 2.012 2.802 -1.149
C 2.129 1.437 -0.698
C 1.130 0.561 -0.800
H -0.582 -0.479 3.367
H 0.238 0.012 1.958
H 1.256 -0.866 3.090
H -1.887 -3.020 0.785
H -2.810 -0.725 2.199
H 0.004 -1.819 -1.098
H -1.699 -1.802 -1.681
H -0.781 2.201 -2.904
H 1.048 3.793 -2.446
H 2.802 3.458 -1.107
H 3.033 1.214 0.100
H 1.296 -0.532 -0.301

Relaxed:
27
positions
C 0.267 -0.777 2.686
S 0.031 -2.404 1.966
O 0.994 -2.538 0.840
C -1.651 -2.098 1.218
O -2.544 -1.830 2.241
C -1.588 -0.950 0.229
O -2.016 0.128 0.574
C -1.009 -1.233 -1.136
O -0.905 -0.087 -1.929
C 0.109 0.790 -1.638
C 0.027 2.024 -2.280
C 1.016 2.971 -2.076
C 2.090 2.701 -1.230
C 2.161 1.469 -0.597
C 1.175 0.501 -0.794
H -0.532 -0.593 3.401
H 0.293 -0.012 1.912
H 1.221 -0.824 3.203
H -1.883 -3.045 0.725
H -2.736 -0.882 2.169
H -0.068 -1.778 -1.014
H -1.707 -1.901 -1.647
H -0.816 2.217 -2.928
H 0.948 3.927 -2.576
H 2.860 3.442 -1.070
H 2.993 1.241 0.055
H 1.271 -0.457 -0.303

O=C(CCO)CC(F)(F)F:

4.542 eV higher:
17
positions
O 1.489 -0.862 0.527
C 0.515 -0.371 0.407
C 0.154 0.390 -0.923
C 1.389 0.655 -1.628
O 1.846 -0.627 -2.262
C -0.635 -1.030 1.148
C -1.613 0.332 1.834
F -2.388 0.736 0.702
F -2.300 -0.111 2.768
F -0.986 1.279 2.125
H -0.812 0.048 -1.332
H -0.259 1.336 -0.523
H 1.199 1.162 -2.434
H 2.018 1.209 -1.176
H 2.305 -1.246 -1.636
H -1.316 -1.623 0.556
H -0.398 -1.439 2.177

Relaxed:
17
positions
O 1.523 -0.922 0.506
C 0.414 -0.478 0.305
C 0.114 0.420 -0.869
C 1.336 0.650 -1.738
O 1.809 -0.548 -2.320
C -0.720 -0.892 1.231
C -1.597 0.235 1.712
F -2.373 0.730 0.739
F -2.407 -0.178 2.689
F -0.872 1.251 2.193
H -0.692 -0.037 -1.451
H -0.277 1.367 -0.494
H 1.075 1.312 -2.560
H 2.120 1.133 -1.150
H 2.192 -1.062 -1.604
H -1.361 -1.606 0.713
H -0.283 -1.377 2.100